Computed conformers of Fc1ccc(/C=C/OCc2ccc(Cl)cc2)cc1 (isolated molecules, atoms numbered as in the SMILES, hydrogens last, ±0.1 kcal/mol)

conformer	shape	energy above the lowest (kcal/mol)
1	C4-C5-C6-C7 -150°; C6-C7-O8-C9 6°; C7-O8-C9-C10 -75°; O8-C9-C10-C11 -31°	0.00
2	C4-C5-C6-C7 161°; C6-C7-O8-C9 2°; C7-O8-C9-C10 -73°; O8-C9-C10-C11 -31°	0.25
3	C4-C5-C6-C7 -155°; C6-C7-O8-C9 0°; C7-O8-C9-C10 -179°; O8-C9-C10-C11 -105°	0.38
4	C4-C5-C6-C7 158°; C6-C7-O8-C9 170°; C7-O8-C9-C10 67°; O8-C9-C10-C11 -143°	1.23
5	C4-C5-C6-C7 -162°; C6-C7-O8-C9 175°; C7-O8-C9-C10 -67°; O8-C9-C10-C11 -43°	1.28